Calculated conformers (gas phase, atoms numbered as in the SMILES, hydrogens last, ±0.004 eV)

C[S@](=O)[C@@H](CO)Cc1ccc(C#N)cc1:

conformer: shape | energy above the lowest (eV)
1: C1-S2-C4-C5 75°; S2-C4-C5-O6 71°; C4-C5-O6-H22 -61°; S2-C4-C7-C8 176°; C4-C7-C8-C9 91°; hydrogen bond O6-H···O3 1.94 Å | 0.000
2: C1-S2-C4-C5 137°; S2-C4-C5-O6 -72°; C4-C5-O6-H22 65°; S2-C4-C7-C8 63°; C4-C7-C8-C9 76°; hydrogen bond O6-H···O3 1.91 Å | 0.032
3: C1-S2-C4-C5 77°; S2-C4-C5-O6 72°; C4-C5-O6-H22 -62°; S2-C4-C7-C8 70°; C4-C7-C8-C9 75°; hydrogen bond O6-H···O3 1.95 Å | 0.051
4: C1-S2-C4-C5 152°; S2-C4-C5-O6 -75°; C4-C5-O6-H22 60°; S2-C4-C7-C8 172°; C4-C7-C8-C9 -69°; hydrogen bond O6-H···O3 1.94 Å | 0.073
5: C1-S2-C4-C5 107°; S2-C4-C5-O6 66°; C4-C5-O6-H22 -73°; S2-C4-C7-C8 66°; C4-C7-C8-C9 -103°; hydrogen bond O6-H···O3 2.01 Å | 0.091

NCOC(=O)c1ccnc(S)n1:

1: H13-N1-C2-O3 -61°; N1-C2-O3-C4 -179°; C2-O3-C4-O5 0°; O3-C4-C6-C7 179°; N9-C10-S11-H19 0° | 0.000
2: H13-N1-C2-O3 -61°; N1-C2-O3-C4 178°; C2-O3-C4-O5 0°; O3-C4-C6-C7 -179°; N9-C10-S11-H19 180° | 0.002
3: H13-N1-C2-O3 -62°; N1-C2-O3-C4 -179°; C2-O3-C4-O5 0°; O3-C4-C6-C7 0°; N9-C10-S11-H19 180° | 0.062

C#C[C@]1(NC(C)=O)CCOC[C@H](S)[C@H]1N:

1: C2-C3-N4-C5 -64°; C3-N4-C5-C6 168°; C11-C12-S13-H28 -65°; C12-C14-N15-H30 -172° | 0.000
2: C2-C3-N4-C5 -68°; C3-N4-C5-C6 166°; C11-C12-S13-H28 -60°; C12-C14-N15-H30 -170° | 0.079
3: C2-C3-N4-C5 58°; C3-N4-C5-C6 176°; C11-C12-S13-H28 -166°; C12-C14-N15-H30 80°; hydrogen bond N4-H···O10 2.23 Å; hydrogen bond N15-H···O7 2.04 Å | 0.178
4: C2-C3-N4-C5 -61°; C3-N4-C5-C6 170°; C11-C12-S13-H28 26°; C12-C14-N15-H30 -180°; hydrogen bond N4-H···N15 2.13 Å | 0.199

C#C[C@]1(NC(C)=O)CCOC[C@@H](S)[C@H]1N:

1: C2-C3-N4-C5 -60°; C3-N4-C5-C6 -171°; C11-C12-S13-H28 57°; C12-C14-N15-H30 50° | 0.000
2: C2-C3-N4-C5 54°; C3-N4-C5-C6 -173°; C11-C12-S13-H28 73°; C12-C14-N15-H30 -167° | 0.056
3: C2-C3-N4-C5 -61°; C3-N4-C5-C6 167°; C11-C12-S13-H28 70°; C12-C14-N15-H30 69°; hydrogen bond N15-H···O10 2.24 Å | 0.081
4: C2-C3-N4-C5 60°; C3-N4-C5-C6 172°; C11-C12-S13-H28 56°; C12-C14-N15-H30 42° | 0.139
5: C2-C3-N4-C5 -61°; C3-N4-C5-C6 169°; C11-C12-S13-H28 57°; C12-C14-N15-H30 -173°; hydrogen bond N4-H···N15 2.08 Å | 0.147

C#C[C@]1(NC(C)=O)CCOC[C@@H](S)[C@@H]1N:

1: C2-C3-N4-C5 -58°; C3-N4-C5-C6 168°; C11-C12-S13-H28 -75°; C12-C14-N15-H30 -62°; hydrogen bond N4-H···N15 2.14 Å | 0.000
2: C2-C3-N4-C5 -58°; C3-N4-C5-C6 169°; C11-C12-S13-H28 55°; C12-C14-N15-H30 58°; hydrogen bond N4-H···N15 2.08 Å | 0.037
3: C2-C3-N4-C5 -59°; C3-N4-C5-C6 173°; C11-C12-S13-H28 55°; C12-C14-N15-H30 59°; hydrogen bond N4-H···N15 2.08 Å | 0.041
4: C2-C3-N4-C5 -59°; C3-N4-C5-C6 172°; C11-C12-S13-H28 -44°; C12-C14-N15-H30 68°; hydrogen bond N4-H···N15 2.09 Å | 0.065
5: C2-C3-N4-C5 -178°; C3-N4-C5-C6 -167°; C11-C12-S13-H28 -161°; C12-C14-N15-H30 63° | 0.148

C[S@](=O)[C@H](Cl)CB(O)O:

1: C1-S2-C4-Cl5 -71°; S2-C4-C6-B7 -83°; C4-C6-B7-O8 40°; C6-B7-O8-H16 6°; C6-B7-O9-H17 -177°; hydrogen bond O8-H···O3 1.73 Å | 0.000
2: C1-S2-C4-Cl5 -81°; S2-C4-C6-B7 -71°; C4-C6-B7-O8 140°; C6-B7-O8-H16 -15°; C6-B7-O9-H17 -179° | 0.148
3: C1-S2-C4-Cl5 -71°; S2-C4-C6-B7 -85°; C4-C6-B7-O8 37°; C6-B7-O8-H16 9°; C6-B7-O9-H17 2°; hydrogen bond O8-H···O3 1.75 Å | 0.151